**Vibrations (calculated, isolated molecules, harmonic)**

O=Cc1ccc(NCNNc2cn[nH]n2)cc1, C10H12N6O:

Vibrational wavenumbers, cm⁻¹: 14, 29, 36, 59, 80, 92, 173, 178, 233, 241, 312, 324, 384, 394, 412, 426, 452, 493, 506, 517, 612, 637, 671, 691, 705, 728, 734, 749, 787, 830, 840, 849, 858, 916, 954, 959, 988, 992, 1022, 1024, 1025, 1067, 1125, 1146, 1158, 1175, 1186, 1208, 1248, 1254, 1284, 1318, 1336, 1353, 1358, 1400, 1408, 1419, 1448, 1480, 1496, 1520, 1525, 1542, 1565, 1607, 1629, 1657, 1747, 2920, 3069, 3123, 3170, 3171, 3200, 3204, 3294, 3471, 3557, 3629, 3694
Zero-point energy: 144.5 kcal/mol
Entropy at 298.15 K (vibrations below 60 cm^-1 counted as 60): 516.5 J/(mol K)
Rotational constants (GHz): 1.489, 0.174, 0.167

C[S@](=O)[C@@H]1CC=CC(=O)C1, C7H10O2S:

Vibrational wavenumbers, cm⁻¹: 52, 88, 108, 166, 207, 233, 275, 304, 362, 402, 446, 468, 521, 598, 646, 703, 747, 781, 874, 898, 920, 948, 965, 983, 1008, 1058, 1110, 1115, 1152, 1189, 1194, 1278, 1294, 1309, 1334, 1357, 1383, 1419, 1452, 1468, 1480, 1485, 1671, 1745, 3017, 3035, 3045, 3050, 3081, 3128, 3154, 3166, 3169, 3204
Zero-point energy: 100.4 kcal/mol
Entropy at 298.15 K (vibrations below 60 cm^-1 counted as 60): 415.4 J/(mol K)
Rotational constants (GHz): 2.105, 0.775, 0.639

C=C[C@H](OC(=O)CC(N)=O)[S@@](C)=O, C7H11NO4S:

Vibrational wavenumbers, cm⁻¹: 21, 52, 64, 71, 96, 128, 166, 177, 203, 208, 250, 292, 332, 348, 355, 417, 486, 500, 535, 541, 550, 626, 649, 691, 742, 751, 811, 884, 906, 951, 961, 967, 974, 1001, 1017, 1037, 1091, 1123, 1160, 1167, 1255, 1272, 1316, 1321, 1335, 1371, 1397, 1452, 1456, 1461, 1469, 1670, 1690, 1761, 1826, 3054, 3079, 3091, 3155, 3161, 3164, 3166, 3173, 3259, 3445, 3674
Zero-point energy: 115.5 kcal/mol
Entropy at 298.15 K (vibrations below 60 cm^-1 counted as 60): 503.7 J/(mol K)
Rotational constants (GHz): 1.017, 0.507, 0.436

COC(CCCO)(OC)C1CC1, C9H18O3:

Vibrational wavenumbers, cm⁻¹: 38, 80, 111, 119, 129, 133, 160, 176, 203, 214, 250, 260, 285, 307, 343, 390, 407, 459, 494, 570, 660, 728, 772, 800, 834, 886, 904, 933, 943, 987, 1011, 1061, 1066, 1089, 1101, 1109, 1115, 1129, 1140, 1143, 1181, 1184, 1188, 1212, 1223, 1230, 1239, 1254, 1275, 1326, 1337, 1384, 1411, 1422, 1426, 1462, 1469, 1475, 1488, 1500, 1501, 1508, 1515, 1518, 1520, 1530, 3018, 3024, 3029, 3033, 3055, 3070, 3092, 3093, 3098, 3111, 3138, 3140, 3148, 3152, 3166, 3239, 3251, 3838
Zero-point energy: 167.3 kcal/mol
Entropy at 298.15 K (vibrations below 60 cm^-1 counted as 60): 487.7 J/(mol K)
Rotational constants (GHz): 1.278, 0.593, 0.526

COc1ccc([N+](=O)[O-])c(Cl)n1, C6H5ClN2O3:

Vibrational wavenumbers, cm⁻¹: 54, 64, 142, 172, 181, 200, 208, 277, 309, 373, 440, 455, 511, 566, 650, 671, 693, 735, 783, 849, 850, 926, 993, 1059, 1071, 1155, 1185, 1197, 1217, 1305, 1361, 1384, 1399, 1458, 1497, 1508, 1519, 1582, 1625, 1642, 3064, 3148, 3182, 3222, 3236
Zero-point energy: 71.6 kcal/mol
Entropy at 298.15 K (vibrations below 60 cm^-1 counted as 60): 429.0 J/(mol K)
Rotational constants (GHz): 1.467, 0.589, 0.431

COC[C@H](Br)c1ccc(N)cc1, C9H12BrNO:

Vibrational wavenumbers, cm⁻¹: 28, 46, 76, 107, 126, 159, 196, 238, 278, 283, 306, 363, 387, 415, 482, 519, 550, 616, 649, 701, 748, 764, 825, 841, 854, 951, 970, 992, 1024, 1035, 1086, 1108, 1146, 1169, 1180, 1189, 1199, 1227, 1246, 1254, 1309, 1326, 1356, 1382, 1415, 1475, 1481, 1500, 1510, 1523, 1561, 1635, 1657, 1674, 2993, 2999, 3039, 3055, 3124, 3145, 3169, 3171, 3186, 3188, 3570, 3674
Zero-point energy: 123.6 kcal/mol
Entropy at 298.15 K (vibrations below 60 cm^-1 counted as 60): 472.7 J/(mol K)
Rotational constants (GHz): 0.837, 0.417, 0.314